**Calculated enthalpies of isomers (gas phase, 298.15 K)**

**C7H11F2NO (±0.9 kJ/mol)**

{"isomer": "CC(C)[C@H]1NC(=O)[C@@H]1C(F)F", "enthalpy_above_the_lowest_of_these_kj_per_mol": 0}
{"isomer": "CC(C)[C@H]1NC(=O)[C@H]1C(F)F", "enthalpy_above_the_lowest_of_these_kj_per_mol": 13}

**C8H9F (±1.7 kJ/mol)**

{"isomer": "C=C[C@@H]1C=C[C@@H](F)C=C1", "enthalpy_above_the_lowest_of_these_kj_per_mol": 0}
{"isomer": "C#C[C@H]1C=CCC[C@@H]1F", "enthalpy_above_the_lowest_of_these_kj_per_mol": 50}
{"isomer": "C#CC[C@H]1C=C(CF)C1", "enthalpy_above_the_lowest_of_these_kj_per_mol": 171}

**C9H15NO (±2 kJ/mol)**

{"isomer": "CC[C@H]1CCC=C1NC(C)=O", "enthalpy_above_the_lowest_of_these_kj_per_mol": 0}
{"isomer": "CC(C)(C)C1=C[C@H](C(N)=O)C1", "enthalpy_above_the_lowest_of_these_kj_per_mol": 72}
{"isomer": "CC(=O)[C@H]1CCC=C1N(C)C", "enthalpy_above_the_lowest_of_these_kj_per_mol": 91}
{"isomer": "CC/C=C(\\NC(C)=O)C1CC1", "enthalpy_above_the_lowest_of_these_kj_per_mol": 101}
{"isomer": "CC(=O)C/C(=C\\CN)C1CC1", "enthalpy_above_the_lowest_of_these_kj_per_mol": 165}
{"isomer": "CC(=O)N[C@H]1C=C1C(C)(C)C", "enthalpy_above_the_lowest_of_these_kj_per_mol": 171}
{"isomer": "CC(=O)/C=C(\\C1CC1)N(C)C", "enthalpy_above_the_lowest_of_these_kj_per_mol": 183}
{"isomer": "CC(=O)CC1=C[C@H](N(C)C)C1", "enthalpy_above_the_lowest_of_these_kj_per_mol": 205}

**C11H14N6O5S (±1.4 kJ/mol)**

{"isomer": "C=C[C@H](O[C@@H](SC(=O)O)N(c1cnon1)c1nnon1)C(C)C", "enthalpy_above_the_lowest_of_these_kj_per_mol": 0}
{"isomer": "C=C[C@H](O[C@H](SC(=O)O)N(c1cnon1)c1nnon1)C(C)C", "enthalpy_above_the_lowest_of_these_kj_per_mol": 6}